Effects of one substituent, calculated (gas phase, 298.15 K, ±0.5 kcal/mol)

Bond dissociation enthalpy

substituent: molecule, product, bond dissociation enthalpy (kcal/mol)
methyl: Cc1ncc(CN)cn1, Cc1n[c]c(CN)cn1 + [H], 105.5
acetyl: CC(=O)c1ncc(CN)cn1, CC(=O)c1n[c]c(CN)cn1 + [H], 105.7
cyclopropyl: NCc1cnc(C2CC2)nc1, NCc1[c]nc(C2CC2)nc1 + [H], 105.7
carbamoyl: NCc1cnc(C(N)=O)nc1, NCc1[c]nc(C(N)=O)nc1 + [H], 106.0
bromo: NCc1cnc(Br)nc1, NCc1[c]nc(Br)nc1 + [H], 107.0

Deprotonation enthalpy

substituent: molecule, product, deprotonation enthalpy (kcal/mol)
hydroxymethyl: CC(=O)CC(N)CCO, CC(=O)CC([NH-])CCO, 372.2
mercapto: CC(=O)CC(N)CS, CC(=O)CC([NH-])CS, 378.8
fluoro: CC(=O)CC(N)CF, CC(=O)CC([NH-])CF, 382.8
methoxy: COCC(N)CC(C)=O, COCC([NH-])CC(C)=O, 383.9
H: CC(=O)CC(C)N, CC(=O)CC(C)[NH-], 386.6